Vibrations, calculated (gas phase, harmonic):

CO[C@H]1CC[C@@H](C#N)C1, C7H11NO:

Frequencies (harmonic, cm-1): 14, 79, 132, 183, 225, 250, 300, 387, 442, 494, 558, 632, 767, 774, 840, 872, 929, 958, 988, 999, 1025, 1077, 1106, 1152, 1178, 1187, 1195, 1232, 1254, 1266, 1317, 1331, 1341, 1358, 1372, 1390, 1477, 1484, 1492, 1507, 1509, 1518, 2289, 3004, 3016, 3059, 3068, 3073, 3084, 3089, 3126, 3132, 3142, 3146
Zero-point energy: 108.4 kcal/mol
Entropy at 298.15 K (vibrations below 60 cm^-1 counted as 60): 390.2 J/(mol K)
Rotational constants (GHz): 2.102, 1.569, 1.126

CO[C@H]1CC[C@H](C(C)(C)C)C1, C10H20O:

Frequencies (harmonic, cm-1): 28, 64, 91, 142, 194, 220, 233, 253, 267, 291, 306, 320, 355, 382, 399, 447, 469, 510, 630, 682, 773, 832, 856, 870, 926, 947, 947, 957, 959, 980, 1004, 1025, 1041, 1055, 1081, 1114, 1144, 1176, 1184, 1199, 1212, 1244, 1257, 1263, 1295, 1309, 1321, 1332, 1345, 1360, 1379, 1390, 1400, 1403, 1429, 1474, 1479, 1486, 1489, 1492, 1495, 1502, 1510, 1514, 1518, 1518, 1524, 2996, 3007, 3022, 3025, 3031, 3038, 3044, 3056, 3058, 3068, 3095, 3098, 3102, 3102, 3104, 3107, 3109, 3116, 3118, 3134
Zero-point energy: 179.7 kcal/mol
Entropy at 298.15 K (vibrations below 60 cm^-1 counted as 60): 455.0 J/(mol K)
Rotational constants (GHz): 2.241, 0.616, 0.590

CO[C@H]1CC[C@H](C(F)F)C1, C7H12F2O:

Frequencies (harmonic, cm-1): 36, 70, 93, 144, 184, 229, 255, 303, 390, 402, 465, 527, 657, 670, 735, 820, 859, 875, 925, 949, 988, 999, 1042, 1071, 1093, 1127, 1144, 1168, 1185, 1190, 1209, 1230, 1251, 1302, 1315, 1327, 1348, 1354, 1381, 1392, 1408, 1424, 1476, 1484, 1490, 1502, 1510, 1518, 3000, 3017, 3056, 3061, 3067, 3078, 3086, 3098, 3109, 3123, 3136, 3140
Zero-point energy: 117.9 kcal/mol
Entropy at 298.15 K (vibrations below 60 cm^-1 counted as 60): 414.1 J/(mol K)
Rotational constants (GHz): 3.067, 0.735, 0.680